# Bond lengths and angles of C#CC/C=C\C(N)=O (calculated, gas phase, atoms numbered as in the SMILES, hydrogens last)

{"bond": "C1#C2", "length_angstrom": 1.205}
{"bond": "C2-C3", "length_angstrom": 1.463}
{"bond": "C3-C4", "length_angstrom": 1.503}
{"bond": "C4=C5", "length_angstrom": 1.337}
{"bond": "C5-C6", "length_angstrom": 1.485}
{"bond": "C6-N7", "length_angstrom": 1.364}
{"bond": "C6=O8", "length_angstrom": 1.219}

{"angle": "C1-C2-C3", "value_degrees": 178.7}
{"angle": "C2-C3-C4", "value_degrees": 111.2}
{"angle": "C3-C4-C5", "value_degrees": 127.0}
{"angle": "C4-C5-C6", "value_degrees": 124.9}
{"angle": "C5-C6-N7", "value_degrees": 113.9}
{"angle": "C5-C6-O8", "value_degrees": 124.4}
{"angle": "N7-C6-O8", "value_degrees": 121.7}